# Enthalpies of homolysis, calculated (gas phase, 298.15 K, ±0.5 kcal/mol)

## Oc1cnoc1

| bond | radicals formed | enthalpy of homolysis (kcal/mol) |
| --- | --- | --- |
| C-H | Oc1[c]onc1 + [H] (hydrogen atom) | 119.4 |
| C-H | Oc1[c]noc1 + [H] (hydrogen atom) | 117.2 |
| C-O | [OH] (hydroxyl radical) + [c]1cnoc1 | 112.4 |
| O-H | [O]c1cnoc1 + [H] (hydrogen atom) | 82.7 |

## C=CCC(=O)N(C)CO

| bond | radicals formed | enthalpy of homolysis (kcal/mol) |
| --- | --- | --- |
| C-H | [CH]=CCC(=O)N(C)CO + [H] (hydrogen atom) | 111.0 |
| C-H | C=[C]CC(=O)N(C)CO + [H] (hydrogen atom) | 107.6 |
| O-H | C=CCC(=O)N(C)C[O] + [H] (hydrogen atom) | 107.3 |
| C-C | [CH]=C (vinyl radical) + [CH2]C(=O)N(C)CO | 96.6 |
| C-H | [CH2]N(CO)C(=O)CC=C + [H] (hydrogen atom) | 92.7 |
| C-N | C=CCC(=O)[N]C + [CH2]O | 92.3 |
| C-H | C=CCC(=O)N(C)[CH]O + [H] (hydrogen atom) | 92.0 |
| C-N | C=CC[C]=O + C[N]CO | 92.0 |
| C-O | [CH2]N(C)C(=O)CC=C + [OH] (hydroxyl radical) | 91.2 |
| C-N | C=CCC(=O)[N]CO + [CH3] (methyl radical) | 89.7 |
| C-H | C=C[CH]C(=O)N(C)CO + [H] (hydrogen atom) | 84.0 |
| C-C | [CH2]C=C (allyl radical) + CN([C]=O)CO | 71.8 |

## CSC1CCC(C#N)C1

| bond | radicals formed | enthalpy of homolysis (kcal/mol) |
| --- | --- | --- |
| C-C | CSC1C[CH]CC1 + [C]#N | 117.6 |
| C-H | CSC1C[CH]C(C#N)C1 + [H] (hydrogen atom) | 98.0 |
| C-H | CSC1[CH]C(C#N)CC1 + [H] (hydrogen atom) | 97.3 |
| C-H | CSC1[CH]CC(C#N)C1 + [H] (hydrogen atom) | 95.6 |
| C-H | [CH2]SC1CCC(C#N)C1 + [H] (hydrogen atom) | 93.5 |
| C-H | CS[C]1CCC(C#N)C1 + [H] (hydrogen atom) | 90.4 |
| C-H | CSC1CC[C](C#N)C1 + [H] (hydrogen atom) | 88.2 |
| C-S | [CH3] (methyl radical) + N#CC1CCC([S])C1 | 74.3 |
| C-S | C[S] + N#CC1C[CH]CC1 | 69.8 |